Calculated conformers (gas phase, atoms numbered as in the SMILES, hydrogens last, machine-learned potential, ±0.1 kcal/mol)

**CC(=O)N[C@@]1(C(C)=O)CC[C@H](S(C)(=O)=O)S1**

conformer  shape                                                                                                         relative energy (kcal/mol)
1          C1-C2-N4-C5 -170°; C2-N4-C5-C6 172°; N4-C5-C6-C7 170°; C10-C11-S12-C13 -174°; hydrogen bond N4-H···O8 1.99 Å  0.00
2          C1-C2-N4-C5 -170°; C2-N4-C5-C6 173°; N4-C5-C6-C7 170°; C10-C11-S12-C13 71°; hydrogen bond N4-H···O8 1.99 Å    1.25
3          C1-C2-N4-C5 165°; C2-N4-C5-C6 -54°; N4-C5-C6-C7 153°; C10-C11-S12-C13 -176°                                   1.46
4          C1-C2-N4-C5 -171°; C2-N4-C5-C6 173°; N4-C5-C6-C7 170°; C10-C11-S12-C13 -173°                                  1.68
5          C1-C2-N4-C5 -172°; C2-N4-C5-C6 175°; N4-C5-C6-C7 171°; C10-C11-S12-C13 74°                                    3.20

**CC(=O)N[C@@]1(C(C)=O)CCCCN(P(C)C)C1**

conformer  shape                                                                        relative energy (kcal/mol)
1          C1-C2-N4-C5 164°; C2-N4-C5-C6 63°; N4-C5-C6-C7 29°; C12-N13-P14-C15 -49°     0.00
2          C1-C2-N4-C5 175°; C2-N4-C5-C6 58°; N4-C5-C6-C7 30°; C12-N13-P14-C15 -91°     0.04
3          C1-C2-N4-C5 166°; C2-N4-C5-C6 57°; N4-C5-C6-C7 35°; C12-N13-P14-C15 60°      1.12
4          C1-C2-N4-C5 173°; C2-N4-C5-C6 -51°; N4-C5-C6-C7 135°; C12-N13-P14-C15 43°    1.72
5          C1-C2-N4-C5 -176°; C2-N4-C5-C6 51°; N4-C5-C6-C7 -129°; C12-N13-P14-C15 -91°  2.20

**CC(=O)N[C@@]1([C@@H](C)CCO)C[C@]2(S(N)(=O)=O)C[C@@H](C)[C@@H]2C[C@]1(O)F**

conformer  shape                                                                                                                                                         relative energy (kcal/mol)
1          C1-C2-N4-C5 -173°; C2-N4-C5-C6 61°; N4-C5-C6-C7 63°; C5-C6-C8-C9 178°; C6-C8-C9-O10 -54°; hydrogen bond N4-H···O16 1.89 Å; hydrogen bond O23-H···O3 1.69 Å    0.00
2          C1-C2-N4-C5 -174°; C2-N4-C5-C6 60°; N4-C5-C6-C7 64°; C5-C6-C8-C9 -68°; C6-C8-C9-O10 -165°; hydrogen bond N4-H···O16 1.84 Å; hydrogen bond O23-H···O3 1.68 Å   1.30
3          C1-C2-N4-C5 -174°; C2-N4-C5-C6 60°; N4-C5-C6-C7 62°; C5-C6-C8-C9 177°; C6-C8-C9-O10 82°; hydrogen bond N4-H···O15 1.89 Å; hydrogen bond O23-H···O3 1.70 Å     1.45
4          C1-C2-N4-C5 -175°; C2-N4-C5-C6 58°; N4-C5-C6-C7 63°; C5-C6-C8-C9 -62°; C6-C8-C9-O10 -53°; hydrogen bond N4-H···O16 1.87 Å; hydrogen bond O23-H···O3 1.69 Å    2.56
5          C1-C2-N4-C5 -179°; C2-N4-C5-C6 81°; N4-C5-C6-C7 -45°; C5-C6-C8-C9 -65°; C6-C8-C9-O10 -172°; hydrogen bond N4-H···O16 1.87 Å; hydrogen bond O23-H···O3 1.67 Å  3.92